Calculated positions (Å), a relaxed molecule. Atoms in the order of the SMILES, hydrogens last

{"atoms": ["O", "B", "O", "C", "O", "C", "C", "C", "C", "C", "C", "C", "H", "H", "H", "H", "H", "H", "H", "H", "H"],
 "positions": [[0.179, -2.954, 1.633], [0.475, -1.632, 1.712], [1.721, -1.185, 1.421], [-0.656, -0.638, 2.157], [-0.222, 0.739, 2.343], [-1.095, 0.455, 1.263], [-0.548, 0.631, -0.112], [0.507, 1.509, -0.344], [1.01, 1.672, -1.632], [0.459, 0.961, -2.691], [-0.601, 0.088, -2.463], [-1.103, -0.076, -1.177], [0.931, -3.474, 1.342], [1.771, -0.231, 1.529], [-1.382, -0.956, 2.897], [-2.106, 0.824, 1.412], [0.927, 2.059, 0.486], [1.83, 2.354, -1.806], [0.852, 1.085, -3.69], [-1.029, -0.47, -3.282], [-1.92, -0.763, -0.998]]}

Bonds of each atom but hydrogen, with their lengths:
O1: B2 1.357, H13 0.959
B2: O1 1.357, O3 1.355, C4 1.570
O3: B2 1.355, H14 0.961
C4: B2 1.570, O5 1.456, C6 1.479, H15 1.084
O5: C4 1.456, C6 1.417
C6: C4 1.479, O5 1.417, C7 1.490, H16 1.087
C7: C6 1.490, C8 1.392, C12 1.394
C8: C7 1.392, C9 1.392, H17 1.081
C9: C8 1.392, C10 1.389, H18 1.081
C10: C9 1.389, C11 1.392, H19 1.081
C11: C10 1.392, C12 1.390, H20 1.079
C12: C7 1.394, C11 1.390, H21 1.082

Aromatic bonds: C7:C8, C7:C12, C8:C9, C9:C10, C10:C11, C11:C12

SMILES: OB(O)[C@H]1O[C@H]1c1ccccc1